Computed conformers (gas phase, atoms numbered as in the SMILES, hydrogens last, machine-learned potential, ±0.1 kcal/mol):

**CN[C@H]1Nc2nnoc2[C@H]1C=O**

conformer	shape	ΔE (kcal/mol)
1	C1-N2-C3-N4 173°; C9-C10-C11-O12 -160°	0.00
2	C1-N2-C3-N4 68°; C9-C10-C11-O12 -125°	0.45
3	C1-N2-C3-N4 157°; C9-C10-C11-O12 -140°	0.75
4	C1-N2-C3-N4 65°; C9-C10-C11-O12 -147°	1.34
5	C1-N2-C3-N4 -38°; C9-C10-C11-O12 -7°	2.08

**CN[C@H]1Nc2nnoc2[C@@H]1C=O**

conformer	shape	ΔE (kcal/mol)
1	C1-N2-C3-N4 64°; C9-C10-C11-O12 -115°	0.00
2	C1-N2-C3-N4 63°; C9-C10-C11-O12 126°	1.38
3	C1-N2-C3-N4 67°; C9-C10-C11-O12 -126°	1.87
4	C1-N2-C3-N4 -53°; C9-C10-C11-O12 -125°	1.93
5	C1-N2-C3-N4 168°; C9-C10-C11-O12 -151°	1.99

**CN[C@H]1O[C@H](B(O)O)[C@H]1[P@](CCc1ccns1)[C@@H](C)SC**

conformer	shape	ΔE (kcal/mol)
1	C1-N2-C3-O4 66°; O4-C5-B6-O7 -2°; C5-B6-O7-H28 2°; C5-B6-O8-H29 178°; C5-C9-P10-C11 -71°; hydrogen bond O7-H···O4 2.19 Å	0.00
2	C1-N2-C3-O4 65°; O4-C5-B6-O7 -173°; C5-B6-O7-H28 180°; C5-B6-O8-H29 2°; C5-C9-P10-C11 22°; hydrogen bond O8-H···O4 2.14 Å	3.75
3	C1-N2-C3-O4 68°; O4-C5-B6-O7 -19°; C5-B6-O7-H28 -178°; C5-B6-O8-H29 175°; C5-C9-P10-C11 -76°	7.22
4	C1-N2-C3-O4 66°; O4-C5-B6-O7 153°; C5-B6-O7-H28 175°; C5-B6-O8-H29 -179°; C5-C9-P10-C11 -61°	8.43
5	C1-N2-C3-O4 67°; O4-C5-B6-O7 64°; C5-B6-O7-H28 -177°; C5-B6-O8-H29 -179°; C5-C9-P10-C11 -63°	11.05